Calculated positions (Å) and forces (eV/Å, ±0.009), distorted molecules. Atoms in the order of the SMILES, hydrogens last

CN(C[N+](=O)[O-])C(=O)CC(F)(F)F:

Energy above the relaxed shape: 0.41 eV

{"atoms": ["C", "N", "C", "N", "O", "O", "C", "O", "C", "C", "F", "F", "F", "H", "H", "H", "H", "H", "H", "H"],
 "positions": [[-1.0, -1.24, 0.22], [-0.05, -0.42, -0.5], [0.01, -0.61, -1.94], [-1.21, 0.09, -2.59], [-1.96, 0.67, -1.96], [-1.21, -0.09, -3.85], [0.48, 0.74, -0.03], [1.06, 1.51, -0.78], [0.31, 1.11, 1.4], [1.42, 0.51, 2.25], [2.63, 0.93, 1.83], [1.41, -0.83, 2.24], [1.28, 0.89, 3.54], [-0.64, -1.44, 1.24], [-1.04, -2.2, -0.26], [-1.97, -0.82, 0.29], [-0.08, -1.67, -2.18], [0.88, -0.16, -2.37], [0.34, 2.17, 1.53], [-0.64, 0.74, 1.81]],
 "forces": [[0.71, -0.33, 1.14], [0.13, -0.49, -1.02], [-0.89, -0.24, 1.19], [4.52, -3.59, -5.5], [-3.86, 2.96, 3.1], [-0.26, 0.43, 2.16], [0.12, 1.02, -0.97], [0.14, -0.04, 0.09], [-0.54, -1.24, 1.08], [0.42, 0.61, 0.17], [-0.72, -0.44, 0.37], [0.15, 0.1, -0.1], [0.1, -0.08, -0.45], [-0.01, 0.1, -0.3], [-0.15, -0.45, -0.33], [-0.69, 0.37, -0.21], [-0.04, 0.35, -0.04], [0.32, 0.26, -0.13], [0.13, 0.56, -0.17], [0.4, 0.17, -0.1]]}

C[C@@H](CB(O)O)OC(=O)CBr:

Energy above the relaxed shape: 1.95 eV

{"atoms": ["C", "C", "C", "B", "O", "O", "O", "C", "O", "C", "Br", "H", "H", "H", "H", "H", "H", "H", "H", "H", "H"],
 "positions": [[0.79, -1.02, -1.74], [-0.04, 0.05, -1.06], [-1.33, -0.47, -0.44], [-1.17, -1.62, 0.64], [-0.13, -1.68, 1.52], [-2.09, -2.62, 0.77], [0.81, 0.62, -0.02], [0.55, 1.88, 0.34], [-0.3, 2.57, -0.15], [1.52, 2.02, 1.37], [1.08, 1.37, 3.07], [0.2, -1.48, -2.54], [1.69, -0.6, -2.17], [1.07, -1.8, -1.03], [-0.26, 0.86, -1.76], [-1.86, 0.37, 0.02], [-1.97, -0.81, -1.26], [0.47, -0.94, 1.44], [-2.8, -2.56, 0.13], [1.31, 3.39, 1.63], [2.51, 2.13, 1.19]],
 "forces": [[-0.04, -0.02, -0.06], [0.12, -0.13, -0.03], [-0.02, -0.03, 0.0], [0.01, 0.03, -0.01], [-0.02, -0.03, 0.0], [0.0, -0.01, 0.01], [-0.95, -1.15, -1.46], [-0.72, -1.93, -1.6], [0.57, 0.14, 0.62], [-2.52, 8.57, 3.46], [-0.14, -1.04, 0.69], [0.01, -0.01, 0.0], [0.0, 0.0, 0.01], [0.0, -0.01, 0.01], [0.01, -0.01, 0.01], [-0.01, 0.0, 0.0], [-0.01, 0.0, 0.01], [0.01, 0.0, 0.0], [0.0, 0.0, -0.01], [0.73, -3.55, -0.69], [2.98, -0.84, -0.94]]}